# Enthalpies of isomers (computed, gas phase, 298.15 K, from a machine-learned potential, ±1.3 kJ/mol)

## C11H8BrF3O2

isomer	enthalpy above the lowest of these (kJ/mol)
O=C(/C=C(/O)Br)Cc1ccc(C(F)(F)F)cc1	47
O=C(/C=C(\O)Br)Cc1ccc(C(F)(F)F)cc1	0

## C15H21ClN2O4S

isomer	enthalpy above the lowest of these (kJ/mol)
CCOc1cccc(N(C[C@@H]2OCN[C@@H]2SC)C(=O)OC)c1Cl	0
CCOc1cccc(N(C[C@@H]2OCN[C@H]2SC)C(=O)OC)c1Cl	6